Bonds broken and formed, computed (isolated molecules, 298.15 K, bond dissociation enthalpies in kcal/mol, from a machine-learned potential, ±0.6 kcal/mol):

CCC(=O)Nc1cccc(C(=O)OC)c1 + methane, C → ethane, CC + CCC(=O)Nc1cccc(C(=O)O)c1: ΔH -7.1 kcal/mol
  broken: C-O in CCC(=O)Nc1cccc(C(=O)OC)c1 87.8, C-H in methane, C 104.7
  formed: C-C in ethane, CC 90.0, O-H in CCC(=O)Nc1cccc(C(=O)O)c1 109.6